Computed enthalpies of isomers of C15H15NO2 (gas phase, 298.15 K, from a machine-learned potential, ±1.2 kJ/mol)

isomer                                            ΔH relative to the lowest isomer listed (kJ/mol)
O=[N+]([O-])c1ccc([C@H]2C=C[C@@H](C3CC3)C=C2)cc1  0
O=[N+]([O-])c1ccc([C@H]2C=C[C@H](C3CC3)C=C2)cc1   0